Proton affinities (computed, isolated molecules, 298.15 K, machine-learned potential, ±2 kJ/mol)

CC(C)COC(=O)NCC(C)(C)C:

| ion formed | atom | proton affinity (kJ/mol) |
| --- | --- | --- |
| CC(C)COC(=[OH+])NCC(C)(C)C | O | 892 |
| CC(C)C[OH+]C(=O)NCC(C)(C)C | O | 787 |

CC(=O)Oc1ccc(O)cc1:

| ion formed | atom | proton affinity (kJ/mol) |
| --- | --- | --- |
| CC(=[OH+])Oc1ccc(O)cc1 | O | 843 |
| CC(=O)[OH+]c1ccc(O)cc1 | O | 765 |
| CC(=O)Oc1ccc([OH2+])cc1 | O | 747 |

CCc1ncc(OC)cn1:

| ion formed | atom | proton affinity (kJ/mol) |
| --- | --- | --- |
| CCc1ncc(OC)c[nH+]1 | N | 929 |
| CCc1ncc([OH+]C)cn1 | O | 744 |

CSc1nc(C(N)=O)cc(N(C)C)n1:

| ion formed | atom | proton affinity (kJ/mol) |
| --- | --- | --- |
| CSc1nc(N(C)C)cc(C(N)=O)[nH+]1 | N | 970 |
| CSc1nc(C(N)=O)cc(N(C)C)[nH+]1 | N | 943 |
| CSc1nc(C(N)=[OH+])cc(N(C)C)n1 | O | 914 |
| CSc1nc(C(N)=O)cc([NH+](C)C)n1 | N | 895 |
| C[SH+]c1nc(C(N)=O)cc(N(C)C)n1 | S | 840 |